Calculated positions (Å), relaxed positions (Å), forces (meV/Å, ±9) and work on the way back, half of force times distance (meV), a distorted molecule. Atoms in the order of the SMILES, hydrogens last

# C#CC[C@@H](CC(=O)O)C(=O)O

atom x y z x0 y0 z0 Fx Fy Fz work
C1 0.269 -2.287 2.392 0.269 -2.287 2.392 -2 6 -22 0
C2 0.141 -1.920 1.251 0.141 -1.920 1.251 -64 -38 102 0
C3 -0.029 -1.442 -0.120 -0.029 -1.442 -0.120 -5450 -728 2622 0
C4 -0.798 -0.113 -0.157 -0.798 -0.113 -0.157 -133 -1 38 0
C5 -0.152 0.995 0.661 -0.152 0.995 0.661 3 -7 -24 0
C6 1.167 1.439 0.092 1.167 1.439 0.092 -1 -15 -15 0
O7 1.702 0.981 -0.885 1.702 0.981 -0.885 -23 -12 36 0
O8 1.705 2.436 0.817 1.705 2.436 0.817 16 2 -14 0
C9 -1.060 0.384 -1.563 -1.060 0.384 -1.563 3 38 12 0
O10 -1.267 1.535 -1.845 -1.267 1.535 -1.845 -5 -17 0 0
O11 -1.101 -0.606 -2.473 -1.101 -0.606 -2.473 0 -17 0 0
H12 0.387 -2.627 3.391 0.387 -2.627 3.391 2 4 -11 0
H13 0.828 -1.327 -0.533 0.944 -1.311 -0.589 5734 774 -2762 416
H14 -0.570 -2.189 -0.696 -0.570 -2.189 -0.696 -96 -13 31 0
H15 -1.791 -0.293 0.268 -1.791 -0.293 0.268 21 22 -10 0
H16 -0.800 1.868 0.703 -0.800 1.868 0.703 -2 4 1 0
H17 0.014 0.661 1.685 0.014 0.661 1.685 -3 -1 18 0
H18 2.537 2.668 0.387 2.537 2.668 0.387 -4 -2 5 0
H19 -1.298 -0.182 -3.318 -1.298 -0.182 -3.318 1 2 -6 0

Sum of the work: 416 meV. Energy above the relaxed shape: 368 meV